Calculated heats of reaction (isolated molecules, 298.15 K, from a machine-learned potential, ±3 kJ/mol)

reaction: heat of reaction (kJ/mol)
- O=[N+]([O-])c1ccn[nH]1 + 3 [H][H] ⇌ Nc1ccn[nH]1 + 2 O: -465.0
- OB(O)c1cc[nH]n1 + ClCl ⇌ OB(O)c1n[nH]cc1Cl + Cl: -103.9
- OB(O)c1ccn[nH]1 + ClCl ⇌ OB(O)c1cc(Cl)n[nH]1 + Cl: -114.6